Conformers, computed (gas phase, atoms numbered as in the SMILES, hydrogens last, ±0.1 kcal/mol):

**CCOC(=O)[C@]1(NO)SC[C@@](N)(CO)[C@H]2CCOC[C@H]2S1**

conformer,shape,energy above the lowest (kcal/mol)
1,C1-C2-O3-C4 -82°; C2-O3-C4-O5 -3°; O3-C4-C6-N7 44°; C4-C6-N7-O8 -165°; C6-N7-O8-H28 -115°; hydrogen bond O14-H···N12 2.11 Å,0.00
2,C1-C2-O3-C4 82°; C2-O3-C4-O5 1°; O3-C4-C6-N7 164°; C4-C6-N7-O8 -50°; C6-N7-O8-H28 64°; hydrogen bond O8-H···O5 2.03 Å,3.45
3,C1-C2-O3-C4 82°; C2-O3-C4-O5 1°; O3-C4-C6-N7 -43°; C4-C6-N7-O8 -45°; C6-N7-O8-H28 -101°,4.25
4,C1-C2-O3-C4 -82°; C2-O3-C4-O5 -2°; O3-C4-C6-N7 152°; C4-C6-N7-O8 -61°; C6-N7-O8-H28 -117°,5.71
5,C1-C2-O3-C4 -178°; C2-O3-C4-O5 0°; O3-C4-C6-N7 156°; C4-C6-N7-O8 -62°; C6-N7-O8-H28 -119°,7.00

**CCOC(=O)[C@]12CCCC[C@]13CN(C(N)=O)CC[C@@H]3CC2**

conformer,shape,energy above the lowest (kcal/mol)
1,C1-C2-O3-C4 179°; C2-O3-C4-O5 7°; O3-C4-C6-C7 -144°; C12-N13-C14-N15 -28°; N13-C14-N15-H37 -40°; C4 on C6 equatorial; C21 on C6 axial; C12 on C11 axial; C19 on C11 equatorial; hydrogen bond N15-H···O5 2.06 Å,0.00
2,C1-C2-O3-C4 179°; C2-O3-C4-O5 -1°; O3-C4-C6-C7 -76°; C12-N13-C14-N15 -18°; N13-C14-N15-H37 -29°; C4 on C6 axial; C21 on C6 equatorial; C12 on C11 equatorial; C19 on C11 axial,0.23
3,C1-C2-O3-C4 -179°; C2-O3-C4-O5 0°; O3-C4-C6-C7 81°; C12-N13-C14-N15 3°; N13-C14-N15-H37 40°; C4 on C6 axial; C21 on C6 equatorial; C12 on C11 equatorial; C19 on C11 axial,1.27
4,C1-C2-O3-C4 -82°; C2-O3-C4-O5 -5°; O3-C4-C6-C7 73°; C12-N13-C14-N15 -179°; N13-C14-N15-H37 -36°; C4 on C6 axial; C21 on C6 equatorial; C12 on C11 equatorial; C19 on C11 axial,1.50
5,C1-C2-O3-C4 83°; C2-O3-C4-O5 0°; O3-C4-C6-C7 75°; C12-N13-C14-N15 177°; N13-C14-N15-H37 168°; C4 on C6 axial; C21 on C6 equatorial; C12 on C11 equatorial; C19 on C11 axial,1.59

**CCOC(=O)[C@]12CCCC[C@@]13CN(C(N)=O)CC[C@H]3CC2**

conformer,shape,energy above the lowest (kcal/mol)
1,C1-C2-O3-C4 179°; C2-O3-C4-O5 0°; O3-C4-C6-C7 -53°; C12-N13-C14-N15 -180°; N13-C14-N15-H37 -37°; C4 on C6 axial; C21 on C6 equatorial; C12 on C11 axial; C19 on C11 equatorial,0.00
2,C1-C2-O3-C4 -82°; C2-O3-C4-O5 0°; O3-C4-C6-C7 -54°; C12-N13-C14-N15 -20°; N13-C14-N15-H37 -38°; C4 on C6 axial; C21 on C6 equatorial; C12 on C11 axial; C19 on C11 equatorial,0.93
3,C1-C2-O3-C4 -82°; C2-O3-C4-O5 -1°; O3-C4-C6-C7 -49°; C12-N13-C14-N15 -175°; N13-C14-N15-H37 34°; C4 on C6 axial; C21 on C6 equatorial; C12 on C11 axial; C19 on C11 equatorial,1.44
4,C1-C2-O3-C4 180°; C2-O3-C4-O5 0°; O3-C4-C6-C7 -47°; C12-N13-C14-N15 -173°; N13-C14-N15-H37 169°; C4 on C6 axial; C21 on C6 equatorial; C12 on C11 axial; C19 on C11 equatorial,2.01
5,C1-C2-O3-C4 82°; C2-O3-C4-O5 2°; O3-C4-C6-C7 125°; C12-N13-C14-N15 21°; N13-C14-N15-H37 38°; C4 on C6 axial; C21 on C6 equatorial; C12 on C11 axial; C19 on C11 equatorial,2.84

**CCOC(=O)[C@]12CCCC[C@@]13CN(C(N)=O)CC[C@@H]3CC2**

conformer,shape,energy above the lowest (kcal/mol)
1,C1-C2-O3-C4 -82°; C2-O3-C4-O5 -2°; O3-C4-C6-C7 -48°; C12-N13-C14-N15 174°; N13-C14-N15-H37 -37°; C4 on C6 axial; C21 on C6 equatorial; C12 on C11 axial; C19 on C11 equatorial,0.00
2,C1-C2-O3-C4 82°; C2-O3-C4-O5 1°; O3-C4-C6-C7 -48°; C12-N13-C14-N15 174°; N13-C14-N15-H37 -37°; C4 on C6 axial; C21 on C6 equatorial; C12 on C11 axial; C19 on C11 equatorial,0.03
3,C1-C2-O3-C4 -82°; C2-O3-C4-O5 -1°; O3-C4-C6-C7 -48°; C12-N13-C14-N15 173°; N13-C14-N15-H37 29°; C4 on C6 axial; C21 on C6 equatorial; C12 on C11 axial; C19 on C11 equatorial,0.60
4,C1-C2-O3-C4 82°; C2-O3-C4-O5 2°; O3-C4-C6-C7 -49°; C12-N13-C14-N15 -3°; N13-C14-N15-H37 -32°; C4 on C6 axial; C21 on C6 equatorial; C12 on C11 axial; C19 on C11 equatorial,0.85
5,C1-C2-O3-C4 -83°; C2-O3-C4-O5 -2°; O3-C4-C6-C7 -49°; C12-N13-C14-N15 -17°; N13-C14-N15-H37 -36°; C4 on C6 axial; C21 on C6 equatorial; C12 on C11 axial; C19 on C11 equatorial,1.55

**CCOC(=O)[C@H]1[C@H](C#N)CC[C@@H]1C(=O)OC**

conformer,shape,energy above the lowest (kcal/mol)
1,C1-C2-O3-C4 -83°; C2-O3-C4-O5 -2°; O3-C4-C6-C7 177°; C11-C12-C13-O14 -92°; C12-C13-O15-C16 -177°,0.00
2,C1-C2-O3-C4 -180°; C2-O3-C4-O5 0°; O3-C4-C6-C7 169°; C11-C12-C13-O14 -87°; C12-C13-O15-C16 -177°,0.07
3,C1-C2-O3-C4 82°; C2-O3-C4-O5 1°; O3-C4-C6-C7 166°; C11-C12-C13-O14 -92°; C12-C13-O15-C16 -177°,0.12
4,C1-C2-O3-C4 83°; C2-O3-C4-O5 1°; O3-C4-C6-C7 171°; C11-C12-C13-O14 -86°; C12-C13-O15-C16 -177°,0.15
5,C1-C2-O3-C4 180°; C2-O3-C4-O5 -2°; O3-C4-C6-C7 42°; C11-C12-C13-O14 -101°; C12-C13-O15-C16 -179°,0.35

**CCOC(=O)[C@H]1[C@H](C(=O)OC)CC[C@H]1C#N**

conformer,shape,energy above the lowest (kcal/mol)
1,C1-C2-O3-C4 -81°; C2-O3-C4-O5 -4°; O3-C4-C6-C7 -167°; C6-C7-C8-O9 -22°; C7-C8-O10-C11 178°,0.00
2,C1-C2-O3-C4 -177°; C2-O3-C4-O5 -2°; O3-C4-C6-C7 -166°; C6-C7-C8-O9 -22°; C7-C8-O10-C11 178°,0.18
3,C1-C2-O3-C4 -81°; C2-O3-C4-O5 -4°; O3-C4-C6-C7 154°; C6-C7-C8-O9 -20°; C7-C8-O10-C11 177°,0.59
4,C1-C2-O3-C4 -83°; C2-O3-C4-O5 -2°; O3-C4-C6-C7 27°; C6-C7-C8-O9 -31°; C7-C8-O10-C11 177°,1.17